Calculated conformers (isolated molecules, atoms numbered as in the SMILES, hydrogens last, ±0.4 kJ/mol)

O=C(O)c1nc([N+](=O)[O-])co1:

conformer: shape | ΔE (kJ/mol)
1: O1-C2-O3-H12 -180°; O1-C2-C4-N5 180°; N5-C6-N7-O8 -179°; hydrogen bond O3-H···N5 2.20 Å | 0.0
2: O1-C2-O3-H12 0°; O1-C2-C4-N5 -179°; N5-C6-N7-O8 0° | 1.3
3: O1-C2-O3-H12 0°; O1-C2-C4-N5 0°; N5-C6-N7-O8 1° | 4.9
4: O1-C2-O3-H12 180°; O1-C2-C4-N5 0°; N5-C6-N7-O8 -180° | 20.1

O=Cc1coc(C(F)(F)F)n1:

1: O1-C2-C3-C4 -1°; O5-C6-C7-F8 -180° | 0.0
2: O1-C2-C3-C4 180°; O5-C6-C7-F8 60° | 9.9